**Tautomers, computed (gas phase, 298.15 K, from a machine-learned potential, ±0.7 kcal/mol)**

{"tautomer_a": "COC(=O)CC=Cc1cccc(C(C)=O)c1", "tautomer_b": "C=C(O)c1cccc(C=CCC(=O)OC)c1", "delta_h_a_to_b_kcal_per_mol": 12.5, "delta_g_a_to_b_kcal_per_mol": 12.8, "b_at_equilibrium": "<1"}
{"tautomer_a": "COC(=O)CC=Cc1cccc(C(C)=O)c1", "tautomer_b": "COC(O)=CC=Cc1cccc(C(C)=O)c1", "delta_h_a_to_b_kcal_per_mol": 18.8, "delta_g_a_to_b_kcal_per_mol": 19.0, "b_at_equilibrium": "<1"}
{"tautomer_a": "COC(=O)CC=Cc1cccc(C(C)=O)c1", "tautomer_b": "C=C(O)c1cccc(C=CC=C(O)OC)c1", "delta_h_a_to_b_kcal_per_mol": 31.5, "delta_g_a_to_b_kcal_per_mol": 32.0, "b_at_equilibrium": "<1"}